Enthalpies of isomers, computed (gas phase, 298.15 K)

**C16H18F6O2 (±1.4 kJ/mol)**

isomer,ΔH relative to the lowest isomer listed (kJ/mol)
O[C@@H]1C[C@H](CCc2ccccc2)C[C@](OC(F)(F)F)(C(F)(F)F)C1,0
O[C@@H]1C[C@@H](CCc2ccccc2)C[C@@](OC(F)(F)F)(C(F)(F)F)C1,0
O[C@@H]1C[C@H](CCc2ccccc2)C[C@@](OC(F)(F)F)(C(F)(F)F)C1,7
O[C@@H]1C[C@@H](CCc2ccccc2)C[C@](OC(F)(F)F)(C(F)(F)F)C1,22

**C13H18F2N2O2S (±1.3 kJ/mol)**

isomer,ΔH relative to the lowest isomer listed (kJ/mol)
Cc1ccnnc1[C@@H](CO)[C@@H]1OC[C@H](C(F)F)CCS1,0
Cc1ccnnc1[C@@H](CO)[C@H]1OC[C@@H](C(F)F)CCS1,2
Cc1ccnnc1[C@@H](CO)[C@H]1OC[C@H](C(F)F)CCS1,5
Cc1ccnnc1[C@@H](CO)[C@@H]1OC[C@@H](C(F)F)CCS1,6

**C9H9NOS (±2 kJ/mol)**

isomer,ΔH relative to the lowest isomer listed (kJ/mol)
NC(=O)/C=C/c1cccc(S)c1,0
C[S@@](=O)Cc1cccc(C#N)c1,101

**C7H8BrNO (±1.9 kJ/mol)**

isomer,ΔH relative to the lowest isomer listed (kJ/mol)
CC(=O)Cc1ccc(Br)[nH]1,0
Nc1cccc(OCBr)c1,2
NCOc1cccc(Br)c1,8
COCc1cccnc1Br,46
COCc1ncccc1Br,57

**C11H21NO3 (±1 kJ/mol)**

isomer,ΔH relative to the lowest isomer listed (kJ/mol)
CO[C@@H]1OC[C@@H](C(C)(C)C)[C@@H]1NC(C)=O,0
CO[C@@H]1OC[C@H](C(C)(C)C)[C@H]1NC(C)=O,9
CO[C@@H]1OC[C@@H](C(C)(C)C)[C@H]1NC(C)=O,15
CO[C@@H]1OC[C@H](C(C)(C)C)[C@@H]1NC(C)=O,18

**C11H19N3O6Si (±1.3 kJ/mol)**

isomer,ΔH relative to the lowest isomer listed (kJ/mol)
CC[C@@H](CO)[Si@@](CC)(COC(=O)c1nnno1)CC(=O)O,0
CC[C@@H](CO)[Si@](CC)(COC(=O)c1nnno1)CC(=O)O,8

**C8H12F2 (±1.9 kJ/mol)**

isomer,ΔH relative to the lowest isomer listed (kJ/mol)
C=C(/C=C/C(C)C)C(F)F,0
C=C(C)[C@@H]1CC[C@H]1C(F)F,18
C=CCC[C@@H](C=C)C(F)F,20
CC[C@@H]1C[C@@H]1/C=C/C(F)F,38
CC(C)(C)C=C=CC(F)F,46
CC(C)(C)CC#CC(F)F,63

**C5H5BrF2 (±1.5 kJ/mol)**

isomer,ΔH relative to the lowest isomer listed (kJ/mol)
FC(F)/C=C/C=C\Br,0
C=C(/C=C/Br)C(F)F,7